## Deprotonation enthalpies (calculated, isolated molecules, 298.15 K, ±0.5 kcal/mol)

### CC(C)(C)c1cnccc1C(N)=O

| ion formed | atom | deprotonation enthalpy (kcal/mol) |
| --- | --- | --- |
| CC(C)(C)c1cnccc1C([NH-])=O | N | 347.6 |

### NCNS(=O)(=O)CN

| ion formed | atom | deprotonation enthalpy (kcal/mol) |
| --- | --- | --- |
| NC[N-]S(=O)(=O)CN | N | 341.9 |
| [NH-]CS(=O)(=O)NCN | N | 363.6 |
| [NH-]CNS(=O)(=O)CN | N | 363.8 |
| N[CH-]S(=O)(=O)NCN | C | 370.4 |

### CC(=O)Cc1cccc(C=CC2CC2)c1

| ion formed | atom | deprotonation enthalpy (kcal/mol) |
| --- | --- | --- |
| CC(=O)[CH-]c1cccc(C=CC2CC2)c1 | C | 348.0 |
| [CH2-]C(=O)Cc1cccc(C=CC2CC2)c1 | C | 359.8 |

### C#CCC(=O)OCS(C)(=O)=O

| ion formed | atom | deprotonation enthalpy (kcal/mol) |
| --- | --- | --- |
| C#C[CH-]C(=O)OCS(C)(=O)=O | C | 335.1 |
| C#CCC(=O)O[CH-]S(C)(=O)=O | C | 359.8 |
| [C-]#CCC(=O)OCS(C)(=O)=O | C | 361.3 |